Computed positions (Å) and forces (eV/Å, ±0.009), one bond to hydrogen stretched or pressed. Atoms in the order of the SMILES, hydrogens last

molecule,bond,relaxed length (Å),length (Å),"force on H, away from its neighbour (eV/Å)",energy above the relaxed shape (eV)
C=C/C=C/C=C\c1ccc(N)cc1,C2–H16,1.084,1.302,-4.082,0.543

## C=C/C=C/C=C\c1ccc(N)cc1

Positions:
C1 -3.668 -3.514 1.545
C2 -2.647 -2.744 1.142
C3 -2.811 -1.519 0.390
C4 -1.779 -0.745 -0.005
C5 -1.949 0.458 -0.789
C6 -0.986 1.329 -1.153
C7 0.426 1.318 -0.758
C8 1.402 1.718 -1.679
C9 2.749 1.718 -1.356
C10 3.171 1.333 -0.082
N11 4.521 1.387 0.268
C12 2.206 0.969 0.858
C13 0.859 0.964 0.523
H14 -4.692 -3.245 1.319
H15 -3.502 -4.423 2.105
H16 -1.427 -3.097 1.427
H17 -3.825 -1.222 0.142
H18 -0.771 -1.056 0.246
H19 -2.955 0.643 -1.151
H20 -1.272 2.126 -1.832
H21 1.096 2.023 -2.672
H22 3.482 2.025 -2.091
H23 5.154 1.308 -0.510
H24 4.781 0.768 1.017
H25 2.512 0.707 1.863
H26 0.130 0.711 1.281

Forces:
C1 0.230 -0.127 0.090
C2 3.324 -0.989 0.785
C3 0.318 -0.057 0.052
C4 0.021 0.023 -0.013
C5 -0.058 -0.028 0.007
C6 0.024 0.028 -0.018
C7 0.018 0.017 -0.028
C8 -0.027 -0.003 0.000
C9 0.002 0.010 -0.009
C10 0.011 -0.018 0.036
N11 -0.007 0.025 -0.047
C12 -0.017 0.006 -0.018
C13 -0.010 -0.018 0.042
H14 0.036 0.042 -0.019
H15 -0.018 0.019 -0.014
H16 -3.820 1.124 -0.898
H17 -0.031 -0.028 0.022
H18 -0.039 -0.004 0.001
H19 0.014 0.011 -0.003
H20 0.005 -0.012 0.012
H21 0.001 -0.004 0.002
H22 0.004 0.002 -0.004
H23 -0.004 -0.002 0.016
H24 0.005 -0.016 0.021
H25 0.003 -0.003 0.001
H26 0.016 0.004 -0.013